# Bond strengths of C=C(C1CC1)S(C)(=O)=O (computed, gas phase, 298.15 K, from a machine-learned potential, ±0.5 kcal/mol)

{"bond": "C-S", "radicals_formed": "C=C(C1CC1)[S](=O)=O + methyl radical, [CH3]", "bond_dissociation_enthalpy_kcal_per_mol": 71.6}
{"bond": "C-S", "radicals_formed": "C=[C]C1CC1 + C[S](=O)=O", "bond_dissociation_enthalpy_kcal_per_mol": 78.5}
{"bond": "C-H", "radicals_formed": "C=C([C]1CC1)S(C)(=O)=O + hydrogen atom, [H]", "bond_dissociation_enthalpy_kcal_per_mol": 96.7}
{"bond": "C-H", "radicals_formed": "[CH2]S(=O)(=O)C(=C)C1CC1 + hydrogen atom, [H]", "bond_dissociation_enthalpy_kcal_per_mol": 104.5}
{"bond": "C-H", "radicals_formed": "C=C(C1[CH]C1)S(C)(=O)=O + hydrogen atom, [H]", "bond_dissociation_enthalpy_kcal_per_mol": 109.0}
{"bond": "C-H", "radicals_formed": "[CH]=C(C1CC1)S(C)(=O)=O + hydrogen atom, [H]", "bond_dissociation_enthalpy_kcal_per_mol": 112.3}
{"bond": "C-C", "radicals_formed": "C=[C]S(C)(=O)=O + [CH]1CC1", "bond_dissociation_enthalpy_kcal_per_mol": 112.7}